Conformers of CS(=O)(=O)/C=C\C=N/C(F)F (calculated, isolated molecules, atoms numbered as in the SMILES, hydrogens last, from a machine-learned potential, ±0.004 eV)

conformer,shape,energy above the lowest (eV)
1,C1-S2-C5-C6 -80°; C5-C6-C7-N8 167°; C7-N8-C9-F10 -173°,0.000
2,C1-S2-C5-C6 100°; C5-C6-C7-N8 -174°; C7-N8-C9-F10 -60°,0.008
3,C1-S2-C5-C6 99°; C5-C6-C7-N8 -173°; C7-N8-C9-F10 -63°,0.015
4,C1-S2-C5-C6 -178°; C5-C6-C7-N8 -177°; C7-N8-C9-F10 -178°,0.054